**Enthalpies of homolysis (computed, gas phase, 298.15 K, some bonds left out, machine-learned potential, ±0.5 kcal/mol)**

**C#CC1(O)CCCCC1**

| bond | radicals formed | enthalpy of homolysis (kcal/mol) |
| --- | --- | --- |
| C-C | [C]#C + O[C]1CCCCC1 | 119.6 |
| C-O | C#C[C]1CCCCC1 + hydroxyl radical ([OH]) | 84.2 |
| C-H | [C]#CC1(O)CCCCC1 + hydrogen atom ([H]) | 132.8 |
| O-H | C#CC1([O])CCCCC1 + hydrogen atom ([H]) | 106.9 |
| C-H | C#CC1(O)[CH]CCCC1 + hydrogen atom ([H]) | 101.0 |
| C-H | C#CC1(O)C[CH]CCC1 + hydrogen atom ([H]) | 99.3 |
| C-H | C#CC1(O)CC[CH]CC1 + hydrogen atom ([H]) | 99.2 |

**C#CC12CCC1NCN2**

| bond | radicals formed | enthalpy of homolysis (kcal/mol) |
| --- | --- | --- |
| C-C | [C]#C + C1N[C]2CCC2N1 | 127.4 |
| C-H | [C]#CC12CCC1NCN2 + hydrogen atom ([H]) | 131.8 |
| C-H | C#CC12[CH]CC1NCN2 + hydrogen atom ([H]) | 100.6 |
| C-H | C#CC12C[CH]C1NCN2 + hydrogen atom ([H]) | 99.9 |
| C-H | C#CC12CC[C]1NCN2 + hydrogen atom ([H]) | 100.7 |
| N-H | C#CC12CCC1[N]CN2 + hydrogen atom ([H]) | 94.4 |
| C-H | C#CC12CCC1N[CH]N2 + hydrogen atom ([H]) | 92.8 |
| N-H | C#CC12CCC1NC[N]2 + hydrogen atom ([H]) | 95.4 |

**C#CC1CC(OC)CS1**

| bond | radicals formed | enthalpy of homolysis (kcal/mol) |
| --- | --- | --- |
| C-C | [C]#C + COC1C[CH]SC1 | 115.3 |
| C-O | C#CC1C[CH]CS1 + methoxy radical (C[O]) | 85.3 |
| C-O | C#CC1CC([O])CS1 + methyl radical ([CH3]) | 85.1 |
| C-H | [C]#CC1CC(OC)CS1 + hydrogen atom ([H]) | 133.1 |
| C-H | C#C[C]1CC(OC)CS1 + hydrogen atom ([H]) | 81.0 |
| C-H | C#CC1[CH]C(OC)CS1 + hydrogen atom ([H]) | 101.5 |
| C-H | C#CC1C[C](OC)CS1 + hydrogen atom ([H]) | 96.2 |
| C-H | C#CC1CC(O[CH2])CS1 + hydrogen atom ([H]) | 95.8 |
| C-H | C#CC1CC(OC)[CH]S1 + hydrogen atom ([H]) | 90.3 |

**C#CC1CC1(N)OCC**

| bond | radicals formed | enthalpy of homolysis (kcal/mol) |
| --- | --- | --- |
| C-C | [C]#C + CCOC1(N)[CH]C1 | 135.5 |
| C-N | C#CC1C[C]1OCC + amino radical ([NH2]) | 95.1 |
| C-O | C#CC1C[C]1N + CC[O] | 91.1 |
| C-C | C#CC1CC1(N)O[CH2] + methyl radical ([CH3]) | 88.3 |
| C-H | [C]#CC1CC1(N)OCC + hydrogen atom ([H]) | 130.1 |
| C-H | C#C[C]1CC1(N)OCC + hydrogen atom ([H]) | 100.4 |
| C-H | C#CC1[CH]C1(N)OCC + hydrogen atom ([H]) | 110.5 |
| N-H | C#CC1CC1([NH])OCC + hydrogen atom ([H]) | 96.8 |
| C-H | C#CC1CC1(N)O[CH]C + hydrogen atom ([H]) | 95.4 |
| C-H | C#CC1CC1(N)OC[CH2] + hydrogen atom ([H]) | 102.8 |

**C#CC1CCC1NN**

| bond | radicals formed | enthalpy of homolysis (kcal/mol) |
| --- | --- | --- |
| C-C | [C]#C + NNC1[CH]CC1 | 128.1 |
| C-N | C#CC1[CH]CC1 + [NH]N | 72.3 |
| N-N | C#CC1CCC1[NH] + amino radical ([NH2]) | 65.0 |
| C-H | [C]#CC1CCC1NN + hydrogen atom ([H]) | 131.2 |
| C-H | C#C[C]1CCC1NN + hydrogen atom ([H]) | 89.6 |
| C-H | C#CC1[CH]CC1NN + hydrogen atom ([H]) | 101.5 |
| C-H | C#CC1C[CH]C1NN + hydrogen atom ([H]) | 100.8 |
| C-H | C#CC1CC[C]1NN + hydrogen atom ([H]) | 94.3 |
| N-H | C#CC1CCC1[N]N + hydrogen atom ([H]) | 79.4 |
| N-H | C#CC1CCC1N[NH] + hydrogen atom ([H]) | 83.3 |